Vibrations of Cc1ccc([C@@H]2COC(=O)[C@H]2C)cc1, C12H14O2 (computed, isolated molecules, harmonic):

Harmonic vibrations (cm^-1): 20, 39, 57, 69, 145, 166, 204, 222, 246, 287, 311, 353, 379, 414, 499, 547, 557, 572, 645, 656, 714, 732, 790, 816, 834, 847, 853, 928, 963, 984, 988, 1009, 1039, 1050, 1066, 1072, 1091, 1117, 1135, 1171, 1195, 1206, 1232, 1242, 1247, 1263, 1318, 1324, 1339, 1366, 1376, 1410, 1417, 1419, 1451, 1497, 1502, 1502, 1504, 1529, 1558, 1623, 1667, 1848, 3024, 3040, 3041, 3045, 3061, 3108, 3121, 3129, 3137, 3138, 3165, 3168, 3182, 3185
Zero-point energy: 617 kJ/mol
Entropy at 298.15 K (vibrations below 60 cm^-1 counted as 60): 476.6 J/(mol K)
Rotational constants (GHz): 1.916, 0.335, 0.323